Reaction enthalpies from bond strengths, calculated (isolated molecules, 298.15 K, bond dissociation enthalpies in kcal/mol, machine-learned potential, ±0.6 kcal/mol)

CC(CBr)CC(F)(F)F + hydrogen sulfide (S) -> SCBr + CCCC(F)(F)F: ΔH 7.1 kcal/mol
  broken: C-C in CC(CBr)CC(F)(F)F 88.0, S-H in hydrogen sulfide (S) 90.9
  formed: C-S in SCBr 72.3, C-H in CCCC(F)(F)F 99.5

Cc1cccc(C(=O)CCc2ccccc2)c1 + ammonia (N) -> Cc1cccc(C(N)=O)c1 + ethylbenzene (CCc1ccccc1): ΔH -7.3 kcal/mol
  broken: C-C in Cc1cccc(C(=O)CCc2ccccc2)c1 85.1, N-H in ammonia (N) 107.2
  formed: C-N in Cc1cccc(C(N)=O)c1 97.8, C-H in ethylbenzene (CCc1ccccc1) 101.8